Calculated interaction energies (isolated molecules, molecules kept rigid in the shapes that they have in contact, zero with the same shapes far apart, from a machine-learned potential, ±0.4 kJ/mol)

BCC(=O)OC and fluoroform (FC(F)F), O···C

distance (Å)	energy (kJ/mol)
2.64	-9
2.84	-19
3.04	-21
3.24	-20
3.44	-17
3.74	-14
4.04	-10
4.54	-7
5.04	-4
6.04	-2
7.04	-1
9.04	-1

C#CBC and thiophene (c1ccsc1), B···C

distance (Å)	energy (kJ/mol)
2.53	-8
2.73	-17
2.93	-19
3.13	-18
3.33	-15
3.63	-12
3.93	-8
4.43	-5
4.93	-3
5.93	-1
6.93	0
8.93	0

OB(O)OCBr and benzonitrile (N#Cc1ccccc1), Br···C

distance (Å)	energy (kJ/mol)
3.54	-28
3.74	-43
3.94	-47
4.14	-45
4.34	-40
4.64	-32
4.94	-25
5.44	-17
5.94	-11
6.94	-6
7.94	-3
9.94	-1